Conformers, calculated (isolated molecules, atoms numbered as in the SMILES, hydrogens last, ±0.004 eV)

c1cc2ccc(CNC3CCCCCC3)cc2cn1:

conformer	shape	relative energy (eV)
1	C5-C6-C7-N8 45°; C6-C7-N8-C9 73°; C7-N8-C9-C10 -162°	0.000
2	C5-C6-C7-N8 -68°; C6-C7-N8-C9 -56°; C7-N8-C9-C10 -65°	0.024
3	C5-C6-C7-N8 -69°; C6-C7-N8-C9 -54°; C7-N8-C9-C10 167°	0.027
4	C5-C6-C7-N8 -52°; C6-C7-N8-C9 176°; C7-N8-C9-C10 67°	0.036
5	C5-C6-C7-N8 61°; C6-C7-N8-C9 174°; C7-N8-C9-C10 75°	0.042

C=CCC(=O)C(=O)c1ccc(OC)cc1:

conformer	shape	relative energy (eV)
1	C1-C2-C3-C4 -109°; C2-C3-C4-O5 124°; C3-C4-C6-O7 -35°; C4-C6-C8-C9 172°; C10-C11-O12-C13 180°	0.000
2	C1-C2-C3-C4 -126°; C2-C3-C4-O5 -7°; C3-C4-C6-O7 36°; C4-C6-C8-C9 -175°; C10-C11-O12-C13 180°	0.008
3	C1-C2-C3-C4 -110°; C2-C3-C4-O5 124°; C3-C4-C6-O7 -35°; C4-C6-C8-C9 -11°; C10-C11-O12-C13 180°	0.008
4	C1-C2-C3-C4 127°; C2-C3-C4-O5 2°; C3-C4-C6-O7 36°; C4-C6-C8-C9 -178°; C10-C11-O12-C13 179°	0.017
5	C1-C2-C3-C4 -128°; C2-C3-C4-O5 -3°; C3-C4-C6-O7 -37°; C4-C6-C8-C9 -5°; C10-C11-O12-C13 -180°	0.024

CC(=O)c1nnoc1/C=N/[C@H]1CCCN(C=O)C1:

conformer	shape	relative energy (eV)
1	C1-C2-C4-N5 0°; O7-C8-C9-N10 0°; C9-N10-C11-C12 114°; C14-N15-C16-O17 3°	0.000
2	C1-C2-C4-N5 0°; O7-C8-C9-N10 -1°; C9-N10-C11-C12 0°; C14-N15-C16-O17 3°	0.073
3	C1-C2-C4-N5 18°; O7-C8-C9-N10 -138°; C9-N10-C11-C12 118°; C14-N15-C16-O17 -172°	0.148
4	C1-C2-C4-N5 -19°; O7-C8-C9-N10 147°; C9-N10-C11-C12 127°; C14-N15-C16-O17 -169°	0.156
5	C1-C2-C4-N5 1°; O7-C8-C9-N10 1°; C9-N10-C11-C12 127°; C14-N15-C16-O17 3°	0.193

CC(=O)c1nnoc1/C=N\[C@H]1CCCN(C=O)C1:

conformer	shape	relative energy (eV)
1	C1-C2-C4-N5 1°; O7-C8-C9-N10 -9°; C9-N10-C11-C12 90°; C14-N15-C16-O17 2°	0.000
2	C1-C2-C4-N5 4°; O7-C8-C9-N10 -2°; C9-N10-C11-C12 164°; C14-N15-C16-O17 171°	0.026
3	C1-C2-C4-N5 0°; O7-C8-C9-N10 15°; C9-N10-C11-C12 148°; C14-N15-C16-O17 5°	0.027
4	C1-C2-C4-N5 1°; O7-C8-C9-N10 6°; C9-N10-C11-C12 150°; C14-N15-C16-O17 -179°	0.040
5	C1-C2-C4-N5 2°; O7-C8-C9-N10 13°; C9-N10-C11-C12 151°; C14-N15-C16-O17 -6°	0.066